**Conformers of CC(C)[C@H]1C[C@H](C(=O)O)CO1 (calculated, isolated molecules, atoms numbered as in the SMILES, hydrogens last, machine-learned potential, ±0.4 kJ/mol)**

| conformer | shape | energy above the lowest (kJ/mol) |
| --- | --- | --- |
| 1 | C1-C2-C4-C5 61°; C5-C6-C7-O8 -80°; C6-C7-O9-H23 -177° | 0.00 |
| 2 | C1-C2-C4-C5 61°; C5-C6-C7-O8 -2°; C6-C7-O9-H23 179° | 1.64 |
| 3 | C1-C2-C4-C5 177°; C5-C6-C7-O8 -27°; C6-C7-O9-H23 177° | 2.47 |
| 4 | C1-C2-C4-C5 176°; C5-C6-C7-O8 -2°; C6-C7-O9-H23 179° | 5.45 |